Calculated positions (Å) and forces (eV/Å, ±0.009), distorted molecules. Atoms in the order of the SMILES, hydrogens last

CS(=O)(=O)[C@H]1CCOC1=O:

Energy above the relaxed shape: 3.798 eV

atom,x (Å),y (Å),z (Å),Fx (eV/Å),Fy (eV/Å),Fz (eV/Å)
C1,-0.207,-1.592,1.898,0.019,2.838,7.715
S2,0.805,-0.714,1.011,-1.723,7.193,-1.257
O3,1.109,-1.509,-0.045,3.084,-4.250,-5.121
O4,1.711,0.081,1.742,1.570,-0.474,1.277
C5,-0.209,0.585,0.218,-0.703,0.473,0.641
C6,0.587,1.419,-0.820,-4.033,0.592,-2.195
C7,0.263,0.684,-2.140,-8.845,8.411,0.712
O8,-1.161,0.122,-2.032,1.536,-0.084,2.969
C9,-1.368,-0.082,-0.626,1.585,3.410,-2.077
O10,-2.420,-0.345,-0.185,-1.661,-1.535,0.735
H11,0.437,-2.350,2.267,0.054,-1.211,0.531
H12,-0.336,-0.754,2.877,0.037,-2.696,-2.268
H13,-1.154,-1.813,1.623,-2.542,-0.923,-1.572
H14,-0.619,1.227,1.081,0.252,-1.015,-1.521
H15,0.152,2.494,-1.049,1.241,-2.004,1.410
H16,1.600,1.297,-0.857,2.830,0.616,1.093
H17,0.754,-0.060,-2.261,6.529,-8.861,-1.803
H18,0.123,1.337,-3.031,0.770,-0.483,0.733

CS(=O)(=O)CC(=O)OCc1ccc(Cl)cc1:

Energy above the relaxed shape: 0.577 eV

atom,x (Å),y (Å),z (Å),Fx (eV/Å),Fy (eV/Å),Fz (eV/Å)
C1,-2.157,3.550,-0.385,-0.023,0.012,0.012
S2,-1.074,2.640,-1.434,0.052,0.011,0.007
O3,-1.489,1.267,-1.430,-0.013,-0.014,-0.005
O4,-0.921,3.348,-2.667,-0.011,-0.005,0.000
C5,0.504,2.719,-0.588,0.017,0.058,-0.020
C6,0.459,1.858,0.646,0.145,0.095,-0.337
O7,-0.071,2.194,1.676,-0.071,0.032,0.067
O8,1.027,0.676,0.417,-0.939,-0.142,1.096
C9,0.749,-0.297,1.509,8.216,-2.696,-4.507
C10,0.741,-1.661,0.769,-0.795,0.806,0.790
C11,1.473,-2.748,1.236,0.004,0.183,0.058
C12,1.338,-4.001,0.648,0.056,0.030,-0.073
C13,0.472,-4.149,-0.424,0.000,-0.016,-0.002
Cl14,0.304,-5.701,-1.173,-0.007,0.007,0.012
C15,-0.260,-3.073,-0.913,0.013,0.005,-0.077
C16,-0.126,-1.831,-0.311,0.040,-0.021,-0.002
H17,-2.130,3.121,0.613,0.001,0.003,-0.007
H18,-3.145,3.446,-0.829,0.010,0.002,0.003
H19,-1.849,4.591,-0.379,-0.001,-0.006,-0.002
H20,1.224,2.353,-1.317,-0.014,0.007,0.007
H21,0.699,3.758,-0.336,0.000,0.011,-0.011
H22,-0.037,-0.079,2.011,-5.127,1.546,3.102
H23,1.716,-0.289,2.107,-1.524,0.127,-0.185
H24,2.156,-2.620,2.065,-0.016,-0.016,0.055
H25,1.903,-4.848,1.006,0.011,-0.002,0.006
H26,-0.925,-3.212,-1.753,0.006,-0.004,0.002
H27,-0.686,-0.986,-0.692,-0.030,-0.009,0.013